## Bond strengths, calculated (isolated molecules, 298.15 K, some bonds left out, ±0.6 kcal/mol)

### CCCC(OC(C)=O)C(=O)NCS

bond	radicals formed	bond dissociation enthalpy (kcal/mol)
C-C	methyl radical ([CH3]) + [CH2]CC(OC(C)=O)C(=O)NCS	89.6
C-C	ethyl radical ([CH2]C) + [CH2]C(OC(C)=O)C(=O)NCS	90.2
C-C	[CH2]CC + CC(=O)O[CH]C(=O)NCS	83.8
C-O	CCC[CH]C(=O)NCS + CC([O])=O	83.2
C-O	CCCC([O])C(=O)NCS + acetyl radical (C[C]=O)	98.2
C-C	CCCC(O[C]=O)C(=O)NCS + methyl radical ([CH3])	94.4
C-C	CCC[CH]OC(C)=O + O=[C]NCS	87.3
C-N	CCCC([C]=O)OC(C)=O + [NH]CS	97.9
C-N	CCCC(OC(C)=O)C([NH])=O + [CH2]S	91.2
C-S	[CH2]NC(=O)C(CCC)OC(C)=O + sulfanyl radical ([SH])	68.0
C-H	[CH2]CCC(OC(C)=O)C(=O)NCS + hydrogen atom ([H])	101.5
C-H	C[CH]CC(OC(C)=O)C(=O)NCS + hydrogen atom ([H])	98.3
C-H	CC[CH]C(OC(C)=O)C(=O)NCS + hydrogen atom ([H])	100.1
C-H	CCC[C](OC(C)=O)C(=O)NCS + hydrogen atom ([H])	94.5
C-H	[CH2]C(=O)OC(CCC)C(=O)NCS + hydrogen atom ([H])	97.8
N-H	CCCC(OC(C)=O)C(=O)[N]CS + hydrogen atom ([H])	107.4
C-H	CCCC(OC(C)=O)C(=O)N[CH]S + hydrogen atom ([H])	92.5
S-H	CCCC(OC(C)=O)C(=O)NC[S] + hydrogen atom ([H])	88.5

### CCCC(SC)C(=O)NCSC

bond	radicals formed	bond dissociation enthalpy (kcal/mol)
C-C	methyl radical ([CH3]) + [CH2]CC(SC)C(=O)NCSC	89.8
C-C	ethyl radical ([CH2]C) + [CH2]C(SC)C(=O)NCSC	89.4
C-C	[CH2]CC + CS[CH]C(=O)NCSC	78.5
C-S	CCC[CH]C(=O)NCSC + C[S]	68.1
C-S	CCCC([S])C(=O)NCSC + methyl radical ([CH3])	74.8
C-C	CCC[CH]SC + CSCN[C]=O	82.3
C-N	CCCC([C]=O)SC + CSC[NH]	98.3
C-N	CCCC(SC)C([NH])=O + [CH2]SC	90.1
C-S	[CH2]NC(=O)C(CCC)SC + C[S]	67.6
C-S	CCCC(SC)C(=O)NC[S] + methyl radical ([CH3])	75.2
C-H	[CH2]CCC(SC)C(=O)NCSC + hydrogen atom ([H])	101.7
C-H	C[CH]CC(SC)C(=O)NCSC + hydrogen atom ([H])	98.5
C-H	CC[CH]C(SC)C(=O)NCSC + hydrogen atom ([H])	99.1
C-H	CCC[C](SC)C(=O)NCSC + hydrogen atom ([H])	89.5
C-H	[CH2]SC(CCC)C(=O)NCSC + hydrogen atom ([H])	94.9
N-H	CCCC(SC)C(=O)[N]CSC + hydrogen atom ([H])	109.6
C-H	CCCC(SC)C(=O)N[CH]SC + hydrogen atom ([H])	93.9
C-H	[CH2]SCNC(=O)C(CCC)SC + hydrogen atom ([H])	94.0

### CCCNC(=O)C(C#N)CNC(C)=O

bond	radicals formed	bond dissociation enthalpy (kcal/mol)
C-C	methyl radical ([CH3]) + [CH2]CNC(=O)C(C#N)CNC(C)=O	90.8
C-C	ethyl radical ([CH2]C) + [CH2]NC(=O)C(C#N)CNC(C)=O	83.7
C-N	[CH2]CC + CC(=O)NCC(C#N)C([NH])=O	98.9
C-N	CCC[NH] + CC(=O)NCC([C]=O)C#N	101.7
C-C	CCCN[C]=O + CC(=O)NC[CH]C#N	81.8
C-C	CCCNC(=O)[CH]CNC(C)=O + [C]#N	114.1
C-C	CCCNC(=O)[CH]C#N + [CH2]NC(C)=O	75.6
C-N	[CH2]C(C#N)C(=O)NCCC + CC([NH])=O	98.5
C-N	CCCNC(=O)C(C#N)C[NH] + acetyl radical (C[C]=O)	97.8
C-C	CCCNC(=O)C(C#N)CN[C]=O + methyl radical ([CH3])	89.5
C-H	[CH2]CCNC(=O)C(C#N)CNC(C)=O + hydrogen atom ([H])	102.3
C-H	CC[CH]NC(=O)C(C#N)CNC(C)=O + hydrogen atom ([H])	95.0
N-H	CCC[N]C(=O)C(C#N)CNC(C)=O + hydrogen atom ([H])	109.0
C-H	CCCNC(=O)[C](C#N)CNC(C)=O + hydrogen atom ([H])	89.1
C-H	CCCNC(=O)C(C#N)[CH]NC(C)=O + hydrogen atom ([H])	96.6
N-H	CCCNC(=O)C(C#N)C[N]C(C)=O + hydrogen atom ([H])	110.5
C-H	[CH2]C(=O)NCC(C#N)C(=O)NCCC + hydrogen atom ([H])	99.3

### CCCNC(=O)C(CC)C(C)C

bond	radicals formed	bond dissociation enthalpy (kcal/mol)
C-C	methyl radical ([CH3]) + [CH2]CNC(=O)C(CC)C(C)C	90.5
C-C	ethyl radical ([CH2]C) + [CH2]NC(=O)C(CC)C(C)C	83.0
C-N	[CH2]CC + CCC(C([NH])=O)C(C)C	97.3
C-N	CCC[NH] + CCC([C]=O)C(C)C	97.4
C-C	CCCN[C]=O + CC[CH]C(C)C	87.4
C-C	CCCNC(=O)[CH]C(C)C + ethyl radical ([CH2]C)	83.1
C-C	[CH2]C(C(=O)NCCC)C(C)C + methyl radical ([CH3])	89.9
C-C	CC[CH]C(=O)NCCC + isopropyl radical (C[CH]C)	82.0
C-C	C[CH]C(CC)C(=O)NCCC + methyl radical ([CH3])	88.3
C-H	[CH2]CCNC(=O)C(CC)C(C)C + hydrogen atom ([H])	101.4
C-H	C[CH]CNC(=O)C(CC)C(C)C + hydrogen atom ([H])	99.5
C-H	CC[CH]NC(=O)C(CC)C(C)C + hydrogen atom ([H])	94.1
N-H	CCC[N]C(=O)C(CC)C(C)C + hydrogen atom ([H])	107.8
C-H	CCCNC(=O)[C](CC)C(C)C + hydrogen atom ([H])	94.6
C-H	C[CH]C(C(=O)NCCC)C(C)C + hydrogen atom ([H])	98.8
C-H	[CH2]CC(C(=O)NCCC)C(C)C + hydrogen atom ([H])	101.6
C-H	CCCNC(=O)C(CC)[C](C)C + hydrogen atom ([H])	97.4
C-H	[CH2]C(C)C(CC)C(=O)NCCC + hydrogen atom ([H])	101.5

### CCCNC(=O)C(CN)CC(N)=O

bond	radicals formed	bond dissociation enthalpy (kcal/mol)
C-C	methyl radical ([CH3]) + [CH2]CNC(=O)C(CN)CC(N)=O	91.3
C-C	ethyl radical ([CH2]C) + [CH2]NC(=O)C(CN)CC(N)=O	81.1
C-N	[CH2]CC + [NH]C(=O)C(CN)CC(N)=O	98.6
C-N	CCC[NH] + NCC([C]=O)CC(N)=O	100.7
C-C	CCCN[C]=O + NC[CH]CC(N)=O	89.1
C-C	CCCNC(=O)[CH]CC(N)=O + [CH2]N	77.6
C-N	[CH2]C(CC(N)=O)C(=O)NCCC + amino radical ([NH2])	88.4
C-C	CCCNC(=O)[CH]CN + [CH2]C(N)=O	85.1
C-C	[CH2]C(CN)C(=O)NCCC + N[C]=O	90.5
C-N	CCCNC(=O)C(CN)C[C]=O + amino radical ([NH2])	101.6
C-H	[CH2]CCNC(=O)C(CN)CC(N)=O + hydrogen atom ([H])	100.4
C-H	C[CH]CNC(=O)C(CN)CC(N)=O + hydrogen atom ([H])	99.5
C-H	CC[CH]NC(=O)C(CN)CC(N)=O + hydrogen atom ([H])	93.1
N-H	CCC[N]C(=O)C(CN)CC(N)=O + hydrogen atom ([H])	109.4
C-H	CCCNC(=O)[C](CN)CC(N)=O + hydrogen atom ([H])	91.2
C-H	CCCNC(=O)C([CH]N)CC(N)=O + hydrogen atom ([H])	93.7
N-H	CCCNC(=O)C(C[NH])CC(N)=O + hydrogen atom ([H])	100.2
C-H	CCCNC(=O)C([CH]C(N)=O)CN + hydrogen atom ([H])	95.1
N-H	CCCNC(=O)C(CN)CC([NH])=O + hydrogen atom ([H])	113.3

### CCCNC(=O)C(S)CCN

bond	radicals formed	bond dissociation enthalpy (kcal/mol)
C-C	methyl radical ([CH3]) + [CH2]CNC(=O)C(S)CCN	88.1
C-C	ethyl radical ([CH2]C) + [CH2]NC(=O)C(S)CCN	83.2
C-N	[CH2]CC + [NH]C(=O)C(S)CCN	96.3
C-N	CCC[NH] + NCCC(S)[C]=O	97.6
C-C	CCCN[C]=O + NCC[CH]S	80.7
C-S	CCCNC(=O)[CH]CCN + sulfanyl radical ([SH])	68.7
C-C	CCCNC(=O)[CH]S + [CH2]CN	80.1
C-C	[CH2]C(S)C(=O)NCCC + [CH2]N	81.6
C-N	[CH2]CC(S)C(=O)NCCC + amino radical ([NH2])	85.3
C-H	[CH2]CCNC(=O)C(S)CCN + hydrogen atom ([H])	101.6
C-H	C[CH]CNC(=O)C(S)CCN + hydrogen atom ([H])	97.8
C-H	CC[CH]NC(=O)C(S)CCN + hydrogen atom ([H])	91.2
N-H	CCC[N]C(=O)C(S)CCN + hydrogen atom ([H])	107.9
C-H	CCCNC(=O)[C](S)CCN + hydrogen atom ([H])	87.2
S-H	CCCNC(=O)C([S])CCN + hydrogen atom ([H])	85.7
C-H	CCCNC(=O)C(S)[CH]CN + hydrogen atom ([H])	96.7
C-H	CCCNC(=O)C(S)C[CH]N + hydrogen atom ([H])	90.6
N-H	CCCNC(=O)C(S)CC[NH] + hydrogen atom ([H])	98.5

### CCNC(=O)C(C)CC

bond	radicals formed	bond dissociation enthalpy (kcal/mol)
C-C	methyl radical ([CH3]) + [CH2]NC(=O)C(C)CC	83.7
C-N	ethyl radical ([CH2]C) + CCC(C)C([NH])=O	96.1
C-N	CC[NH] + CCC(C)[C]=O	97.1
C-C	CCN[C]=O + C[CH]CC	86.8
C-C	CC[CH]C(=O)NCC + methyl radical ([CH3])	84.1
C-C	C[CH]C(=O)NCC + ethyl radical ([CH2]C)	82.6
C-C	[CH2]C(C)C(=O)NCC + methyl radical ([CH3])	90.9
C-H	[CH2]CNC(=O)C(C)CC + hydrogen atom ([H])	102.2
C-H	C[CH]NC(=O)C(C)CC + hydrogen atom ([H])	93.1
N-H	CC[N]C(=O)C(C)CC + hydrogen atom ([H])	108.1
C-H	CCNC(=O)[C](C)CC + hydrogen atom ([H])	92.9
C-H	[CH2]C(CC)C(=O)NCC + hydrogen atom ([H])	102.1
C-H	C[CH]C(C)C(=O)NCC + hydrogen atom ([H])	99.1
C-H	[CH2]CC(C)C(=O)NCC + hydrogen atom ([H])	101.6

### CCNC(=O)C(CC(C)=O)C(C)=O

bond	radicals formed	bond dissociation enthalpy (kcal/mol)
C-C	methyl radical ([CH3]) + [CH2]NC(=O)C(CC(C)=O)C(C)=O	83.3
C-N	ethyl radical ([CH2]C) + CC(=O)CC(C(C)=O)C([NH])=O	98.0
C-N	CC[NH] + CC(=O)CC([C]=O)C(C)=O	99.3
C-C	CCN[C]=O + CC(=O)[CH]CC(C)=O	81.7
C-C	CCNC(=O)[CH]C(C)=O + [CH2]C(C)=O	76.4
C-C	[CH2]C(C(C)=O)C(=O)NCC + acetyl radical (C[C]=O)	86.2
C-C	CCNC(=O)C(C[C]=O)C(C)=O + methyl radical ([CH3])	87.0
C-C	CCNC(=O)[CH]CC(C)=O + acetyl radical (C[C]=O)	79.6
C-C	CCNC(=O)C([C]=O)CC(C)=O + methyl radical ([CH3])	85.6
C-H	[CH2]CNC(=O)C(CC(C)=O)C(C)=O + hydrogen atom ([H])	102.9
C-H	C[CH]NC(=O)C(CC(C)=O)C(C)=O + hydrogen atom ([H])	95.6
N-H	CC[N]C(=O)C(CC(C)=O)C(C)=O + hydrogen atom ([H])	109.4
C-H	CCNC(=O)[C](CC(C)=O)C(C)=O + hydrogen atom ([H])	89.1
C-H	CCNC(=O)C([CH]C(C)=O)C(C)=O + hydrogen atom ([H])	92.2
C-H	[CH2]C(=O)CC(C(C)=O)C(=O)NCC + hydrogen atom ([H])	96.5
C-H	[CH2]C(=O)C(CC(C)=O)C(=O)NCC + hydrogen atom ([H])	96.3